# Effects of one substituent, calculated (isolated molecules, 298.15 K, machine-learned potential, ±2 kJ/mol)

## Bond dissociation enthalpy

substituent,molecule,product,bond dissociation enthalpy (kJ/mol)
trifluoromethyl,O=C(O)CCCCCC(F)(F)F,O=C(O)CCCC[CH]C(F)(F)F + [H],427
methylthio,CSCCCCCC(=O)O,CS[CH]CCCCC(=O)O + [H],388
hydroxy,O=C(O)CCCCCO,O=C(O)CCCC[CH]O + [H],390
amino,NCCCCCC(=O)O,N[CH]CCCCC(=O)O + [H],385
benzyl,O=C(O)CCCCCCc1ccccc1,O=C(O)CCCC[CH]Cc1ccccc1 + [H],410
ethynyl,C#CCCCCCC(=O)O,C#C[CH]CCCCC(=O)O + [H],374
cyano,N#CCCCCCC(=O)O,N#C[CH]CCCCC(=O)O + [H],391
acetyl,CC(=O)CCCCCC(=O)O,CC(=O)[CH]CCCCC(=O)O + [H],386
vinyl,C=CCCCCCC(=O)O,C=C[CH]CCCCC(=O)O + [H],359
methoxy,COCCCCCC(=O)O,CO[CH]CCCCC(=O)O + [H],397
methyl,CCCCCCC(=O)O,C[CH]CCCCC(=O)O + [H],410
mercapto,O=C(O)CCCCCS,O=C(O)CCCC[CH]S + [H],393

substituent,molecule,product,bond dissociation enthalpy (kJ/mol)
dimethylamino,CN(C)c1cccc(CCS)c1,CN(C)c1[c]c(CCS)ccc1 + [H],465
H,SCCc1ccccc1,SCCc1[c]cccc1 + [H],470
formyl,O=Cc1cccc(CCS)c1,O=Cc1[c]c(CCS)ccc1 + [H],474
vinyl,C=Cc1cccc(CCS)c1,C=Cc1[c]c(CCS)ccc1 + [H],470
acetyl,CC(=O)c1cccc(CCS)c1,CC(=O)c1[c]c(CCS)ccc1 + [H],468
acetamido,CC(=O)Nc1cccc(CCS)c1,CC(=O)Nc1[c]c(CCS)ccc1 + [H],474
bromo,SCCc1cccc(Br)c1,SCCc1[c]c(Br)ccc1 + [H],476
methylsulfonyl,CS(=O)(=O)c1cccc(CCS)c1,CS(=O)(=O)c1[c]c(CCS)ccc1 + [H],478
cyano,N#Cc1cccc(CCS)c1,N#Cc1[c]c(CCS)ccc1 + [H],478
carboxy,O=C(O)c1cccc(CCS)c1,O=C(O)c1[c]c(CCS)ccc1 + [H],475
carbamoyl,NC(=O)c1cccc(CCS)c1,NC(=O)c1[c]c(CCS)ccc1 + [H],464
aminomethyl,NCc1cccc(CCS)c1,NCc1[c]c(CCS)ccc1 + [H],470

## Proton affinity

substituent	molecule	product	proton affinity (kJ/mol)
benzyl	CC(=O)Oc1cncc(Cc2ccccc2)c1	CC(=O)Oc1c[nH+]cc(Cc2ccccc2)c1	956
hydroxy	CC(=O)Oc1cncc(O)c1	CC(=O)Oc1c[nH+]cc(O)c1	935
acetoxy	CC(=O)Oc1cncc(OC(C)=O)c1	CC(=O)Oc1c[nH+]cc(OC(C)=O)c1	937
tert-butyl	CC(=O)Oc1cncc(C(C)(C)C)c1	CC(=O)Oc1c[nH+]cc(C(C)(C)C)c1	957
methoxycarbonyl	COC(=O)c1cncc(OC(C)=O)c1	COC(=O)c1c[nH+]cc(OC(C)=O)c1	929
methylsulfonyl	CC(=O)Oc1cncc(S(C)(=O)=O)c1	CC(=O)Oc1c[nH+]cc(S(C)(=O)=O)c1	901
H	3-acetoxypyridine, CC(=O)Oc1cccnc1	CC(=O)Oc1ccc[nH+]c1	935
carbamoyl	CC(=O)Oc1cncc(C(N)=O)c1	CC(=O)Oc1c[nH+]cc(C(N)=O)c1	925
acetamido	CC(=O)Nc1cncc(OC(C)=O)c1	CC(=O)Nc1c[nH+]cc(OC(C)=O)c1	952
chloro	CC(=O)Oc1cncc(Cl)c1	CC(=O)Oc1c[nH+]cc(Cl)c1	913
vinyl	C=Cc1cncc(OC(C)=O)c1	C=Cc1c[nH+]cc(OC(C)=O)c1	943
cyclopropyl	CC(=O)Oc1cncc(C2CC2)c1	CC(=O)Oc1c[nH+]cc(C2CC2)c1	955